Bond strengths (calculated, gas phase, 298.15 K, ±2 kJ/mol)

**CC(=O)OC(CCN)N(C)C**

| bond | radicals formed | bond dissociation enthalpy (kJ/mol) |
| --- | --- | --- |
| C-N | C[N]C(CCN)OC(C)=O + [CH3] | 334 |
| C-N | CC(=O)O[CH]CCN + C[N]C | 346 |
| C-C | [CH2]C(OC(C)=O)N(C)C + [CH2]N | 349 |
| C-N | [CH2]CC(OC(C)=O)N(C)C + [NH2] | 358 |
| C-O | CC([O])=O + CN(C)[CH]CCN | 363 |
| C-C | CC(=O)O[CH]N(C)C + [CH2]CN | 365 |
| C-C | [CH3] + CN(C)C(CCN)O[C]=O | 383 |
| C-H | CC(=O)OC(C[CH]N)N(C)C + [H] | 385 |
| C-H | [CH2]N(C)C(CCN)OC(C)=O + [H] | 392 |
| C-H | CC(=O)O[C](CCN)N(C)C + [H] | 408 |
| C-H | [CH2]C(=O)OC(CCN)N(C)C + [H] | 412 |
| C-O | C[C]=O + CN(C)C([O])CCN | 416 |
| C-H | CC(=O)OC([CH]CN)N(C)C + [H] | 419 |
| N-H | CC(=O)OC(CC[NH])N(C)C + [H] | 419 |

**CC(=O)OC(CCO)C(F)F**

| bond | radicals formed | bond dissociation enthalpy (kJ/mol) |
| --- | --- | --- |
| C-O | CC([O])=O + OCC[CH]C(F)F | 379 |
| C-C | [CH2]C(OC(C)=O)C(F)F + [CH2]O | 381 |
| C-C | CC(=O)O[CH]C(F)F + [CH2]CO | 392 |
| C-C | CC(=O)O[CH]CCO + F[CH]F | 396 |
| C-H | CC(=O)OC(C[CH]O)C(F)F + [H] | 402 |
| C-C | [CH3] + O=[C]OC(CCO)C(F)F | 404 |
| C-O | [CH2]CC(OC(C)=O)C(F)F + [OH] | 406 |
| C-H | CC(=O)OC([CH]CO)C(F)F + [H] | 422 |
| C-O | C[C]=O + [O]C(CCO)C(F)F | 426 |
| C-H | [CH2]C(=O)OC(CCO)C(F)F + [H] | 427 |
| C-H | CC(=O)O[C](CCO)C(F)F + [H] | 428 |
| C-H | CC(=O)OC(CCO)[C](F)F + [H] | 429 |
| O-H | CC(=O)OC(CC[O])C(F)F + [H] | 449 |
| C-F | CC(=O)OC([CH]F)CCO + [F] | 509 |

**CC(=O)OC(CCl)c1ccc(C(F)(F)F)cc1**

| bond | radicals formed | bond dissociation enthalpy (kJ/mol) |
| --- | --- | --- |
| C-C | CC(=O)O[CH]c1ccc(C(F)(F)F)cc1 + [CH2]Cl | 313 |
| C-O | CC([O])=O + FC(F)(F)c1ccc([CH]CCl)cc1 | 321 |
| C-Cl | [CH2]C(OC(C)=O)c1ccc(C(F)(F)F)cc1 + [Cl] | 354 |
| C-H | CC(=O)O[C](CCl)c1ccc(C(F)(F)F)cc1 + [H] | 369 |
| C-C | [CH3] + O=[C]OC(CCl)c1ccc(C(F)(F)F)cc1 | 399 |
| C-H | CC(=O)OC([CH]Cl)c1ccc(C(F)(F)F)cc1 + [H] | 412 |
| C-H | [CH2]C(=O)OC(CCl)c1ccc(C(F)(F)F)cc1 + [H] | 413 |
| C-C | CC(=O)O[CH]CCl + FC(F)(F)c1cc[c]cc1 | 418 |
| C-O | C[C]=O + [O]C(CCl)c1ccc(C(F)(F)F)cc1 | 426 |
| C-C | CC(=O)OC(CCl)c1cc[c]cc1 + F[C](F)F | 462 |
| C-H | CC(=O)OC(CCl)c1[c]cc(C(F)(F)F)cc1 + [H] | 474 |
| C-H | CC(=O)OC(CCl)c1c[c]c(C(F)(F)F)cc1 + [H] | 478 |
| C-F | CC(=O)OC(CCl)c1ccc([C](F)F)cc1 + [F] | 497 |

**CC(=O)OC(CCl)c1ccco1**

| bond | radicals formed | bond dissociation enthalpy (kJ/mol) |
| --- | --- | --- |
| C-O | CC([O])=O + ClC[CH]c1ccco1 | 304 |
| C-C | CC(=O)O[CH]c1ccco1 + [CH2]Cl | 313 |
| C-Cl | [CH2]C(OC(C)=O)c1ccco1 + [Cl] | 356 |
| C-H | CC(=O)O[C](CCl)c1ccco1 + [H] | 360 |
| C-C | [CH3] + O=[C]OC(CCl)c1ccco1 | 397 |
| C-H | CC(=O)OC([CH]Cl)c1ccco1 + [H] | 413 |
| C-H | [CH2]C(=O)OC(CCl)c1ccco1 + [H] | 413 |
| C-O | C[C]=O + [O]C(CCl)c1ccco1 | 425 |
| C-C | CC(=O)O[CH]CCl + [c]1ccco1 | 451 |
| C-H | CC(=O)OC(CCl)c1cc[c]o1 + [H] | 502 |
| C-H | CC(=O)OC(CCl)c1c[c]co1 + [H] | 503 |
| C-H | CC(=O)OC(CCl)c1[c]cco1 + [H] | 505 |